Conformers of COC[C@H]1C[C@H]1B(O)O (computed, gas phase, atoms numbered as in the SMILES, hydrogens last, from a machine-learned potential, ±0.4 kJ/mol):

conformer	shape	energy above the lowest (kJ/mol)
1	C1-O2-C3-C4 -176°; O2-C3-C4-C5 -144°; C5-C6-B7-O8 -79°; C6-B7-O8-H19 -177°; C6-B7-O9-H20 1°; hydrogen bond O9-H···O2 1.83 Å	0.0
2	C1-O2-C3-C4 -64°; O2-C3-C4-C5 -135°; C5-C6-B7-O8 95°; C6-B7-O8-H19 4°; C6-B7-O9-H20 -178°; hydrogen bond O8-H···O2 1.80 Å	1.9
3	C1-O2-C3-C4 -176°; O2-C3-C4-C5 -145°; C5-C6-B7-O8 -75°; C6-B7-O8-H19 3°; C6-B7-O9-H20 -1°; hydrogen bond O9-H···O2 1.87 Å	6.8